# Calculated geometry (isolated molecules, Å, at the energy minimum)

12
C2H4N2O4
H -0.269 -1.770 0.226
O 0.905 0.816 2.624
N 0.292 0.136 1.855
C -0.557 -0.132 -1.110
O -0.847 -0.244 1.886
O -1.416 -0.650 -1.790
H 0.490 1.562 -0.578
H 1.106 -1.450 -0.853
H -0.829 1.796 -1.682
C 0.335 -0.996 -0.234
O 1.083 -0.262 0.741
N -0.294 1.194 -1.083

Structure: NC(=O)CO[N+](=O)[O-]

20
C5H11F2NO
N 1.053 0.517 -1.469
H 1.240 -1.441 0.237
H 0.839 -0.065 -2.267
F 0.293 -2.179 -2.074
H 1.051 1.487 -1.755
O -1.245 0.487 -0.753
H -0.318 0.273 2.497
H 0.518 2.259 0.317
C -0.393 1.218 1.961
C 0.202 -1.162 0.066
C 0.516 1.250 0.743
H -0.351 -1.275 0.996
F -0.338 -3.392 -0.371
H -1.344 1.393 -1.057
H -0.115 2.007 2.658
H -1.445 -1.929 -1.145
C -0.408 -2.141 -0.901
H -1.434 1.363 1.678
H 1.547 1.035 1.025
C 0.131 0.294 -0.386

Structure: CC[C@](N)(O)CC(F)F

23
C6H10BNO5
C -4.121 -1.101 -1.355
H -3.534 -1.972 -1.635
H 0.910 2.146 0.752
O 3.273 1.939 1.371
C -3.274 0.047 -0.869
H -4.706 -0.765 -2.206
H -4.814 -1.379 -0.562
H 5.214 -1.091 1.192
C 0.295 0.186 0.095
O -3.729 1.163 -0.678
H -0.990 1.606 -0.839
O 4.693 -0.287 1.237
N -1.968 -0.236 -0.642
H -1.448 1.196 0.794
H 4.169 1.633 1.556
C 2.565 0.886 0.909
C -1.078 0.768 -0.142
O 2.958 -1.650 0.393
H -1.589 -1.158 -0.776
O 0.490 -1.006 -0.148
H 2.012 -1.592 0.135
C 1.268 1.134 0.602
B 3.403 -0.466 0.816

Structure: CC(=O)NCC(=O)/C=C(/O)B(O)O

23
C6H10BNO5
H -2.116 0.617 -0.931
H 1.721 -1.104 0.677
H -0.854 -1.686 0.114
C -3.903 -0.465 -2.477
H -4.139 0.480 -1.992
B 3.458 0.528 2.126
C 0.056 0.235 0.177
H 0.773 2.166 1.178
C 1.328 -0.103 0.776
C 2.055 0.817 1.460
H -0.019 -1.246 -1.353
O -2.382 -2.286 -2.146
O 3.979 -0.717 2.028
H -4.742 -1.148 -2.380
H -3.737 -0.287 -3.538
O 4.110 1.522 2.774
N -1.894 -0.346 -1.119
O -0.434 1.367 0.261
H 3.608 2.341 2.753
O 1.643 2.083 1.629
C -0.672 -0.852 -0.570
H 4.834 -0.790 2.457
C -2.674 -1.126 -1.906

Structure: CC(=O)NCC(=O)/C=C(\O)B(O)O

31
C15H13NO2
C 1.340 -0.416 1.841
C -1.877 0.874 -1.464
C -1.653 2.325 -3.369
C 0.038 0.667 -2.921
C 1.341 -2.442 -0.292
C -0.872 0.495 3.271
C -0.662 -0.864 3.096
H 2.512 -2.816 1.453
H -3.294 2.398 -1.987
H 0.577 -2.396 2.254
H -2.031 3.130 -3.982
H -1.732 0.847 3.822
C -0.677 0.248 -1.796
H -0.113 2.464 2.858
O 0.904 -3.566 -0.365
O 2.439 -0.760 1.107
H 3.422 -2.167 0.079
H 1.848 1.641 1.581
C -0.452 1.700 -3.704
C 0.443 -1.333 2.382
N 0.942 -1.394 -1.122
H 0.968 0.173 -3.163
C 2.494 -2.090 0.640
C 1.139 0.953 2.019
C -0.189 -0.838 -0.944
H 0.098 2.022 -4.577
C -2.365 1.913 -2.248
H -1.357 -1.579 3.512
H -0.847 -1.140 -0.125
H -2.422 0.549 -0.587
C 0.039 1.402 2.730

Structure: O=C(COc1ccccc1)/N=C/c1ccccc1

25
C9H12N2O2
C 0.688 1.179 0.334
H -3.295 2.353 -1.519
H -2.626 -0.051 -1.166
H 2.866 -0.172 1.775
C -0.675 -0.573 -0.515
H 1.601 1.541 0.778
O 0.034 -2.477 -1.603
C 2.851 -0.579 0.757
H -0.168 3.125 0.302
C 0.551 -0.197 0.068
O -2.029 -2.386 -0.946
C -1.562 1.676 -0.444
H -3.335 2.703 0.205
N -0.901 -1.917 -1.046
H 3.177 0.193 0.064
C -2.683 2.649 -0.669
H 1.749 -2.531 1.861
H -2.300 3.650 -0.858
N 1.554 -1.087 0.373
C -0.331 2.080 0.074
H 0.177 -2.509 1.079
H 3.564 -1.398 0.706
H 1.560 -3.196 0.222
C -1.711 0.328 -0.733
C 1.245 -2.404 0.901

Structure: Cc1ccc(N(C)C)c([N+](=O)[O-])c1